Reaction energies (calculated, gas phase, 298.15 K, ±0.5 kcal/mol)

reaction	type	ΔH (kcal/mol)
NC1(NO)CCCCS1 + chlorine (ClCl) -> NC1(NO)CCC(Cl)CS1 + hydrogen chloride (Cl)	chlorination of a saturated carbon	-31.3
NC1(NO)CCCCS1 + chlorine (ClCl) -> NC1(NO)CC(Cl)CCS1 + hydrogen chloride (Cl)	chlorination of a saturated carbon	-32.8
NC1(NO)CCCCS1 + hydrogen peroxide (OO) -> NC1(NO)CCCCS1=O + water (O)	oxidation of the sulfur atom with hydrogen peroxide	-54.9
CC(C)CC=CS + water (O) -> CC(C)CC(O)CS	addition of water to the C=C bond	-11.1
CC(C)CC=CS + water (O) -> CC(C)CCC(O)S	addition of water to the C=C bond	-9.8
CC(C)CC=CS + hydrogen ([H][H]) -> CC(C)CCCS	hydrogenation of the C=C bond	-26.9
CC(C)CC=CS + hydrogen bromide (Br) -> CC(C)CCC(S)Br	addition of hydrogen bromide to the C=C bond	-13.8
CC(C)CC=CS + chlorine (ClCl) -> CC(C)C(Cl)C=CS + hydrogen chloride (Cl)	chlorination of a saturated carbon	-30.2
CC(C)CC=CS + 1,3-butadiene (C=CC=C) -> CC(C)CC1CC=CCC1S	Diels-Alder reaction with 1,3-butadiene	-38.6
CC(C)CC=CS + bromine (BrBr) -> CC(C)CC(Br)C(S)Br	addition of bromine to the C=C bond	-25.5
CC(C)CC=CS + hydrogen chloride (Cl) -> CC(C)CC(Cl)CS	addition of hydrogen chloride to the C=C bond	-14.6
C1=NNCC1 + hydrogen ([H][H]) -> C1CNNC1	hydrogenation of the C=N bond	-10.3
C1=NNCC1 + chlorine (ClCl) -> ClC1C=NNC1 + hydrogen chloride (Cl)	chlorination of a saturated carbon	-28.9
C1=NNCC1 + chlorine (ClCl) -> ClC1CC=NN1 + hydrogen chloride (Cl)	chlorination of a saturated carbon	-34.2
C#CCC1CCN=N1 + chlorine (ClCl) -> C#CC(Cl)C1CCN=N1 + hydrogen chloride (Cl)	chlorination of a saturated carbon	-26.3
C#CCC1CCN=N1 + methane (C) -> propyne (C#CC) + CC1CCN=N1	exchange of groups with methane	1.7
C#CCC1CCN=N1 + chlorine (ClCl) -> C#CCC1(Cl)CCN=N1 + hydrogen chloride (Cl)	chlorination of a saturated carbon	-30.4
C#CCC1CCN=N1 + hydrogen ([H][H]) -> C=CCC1CCN=N1	hydrogenation of the C#C bond to C=C	-40.4
C#CCC1CCN=N1 + methane (C) -> acetylene (C#C) + CCC1CCN=N1	exchange of groups with methane	6.9
Oc1cnc(O)cn1 + nitric acid (O[N+](=O)[O-]) -> O=[N+]([O-])c1nc(O)cnc1O + water (O)	nitration of the aromatic ring with nitric acid	-26.7
Oc1cnc(O)cn1 + chlorine (ClCl) -> Oc1cnc(O)c(Cl)n1 + hydrogen chloride (Cl)	chlorination of the aromatic ring	-28.3
C=CCC(O)CN + hydrogen bromide (Br) -> NCC(O)CCCBr	addition of hydrogen bromide to the C=C bond	-17.0
C=CCC(O)CN + methane (C) -> propene (C=CC) + CC(O)CN	exchange of groups with methane	2.1
C=CCC(O)CN + chlorine (ClCl) -> C=CCC(O)C(N)Cl + hydrogen chloride (Cl)	chlorination of a saturated carbon	-34.4
C=CCC(O)CN + water (O) -> NCC(O)CCCO	addition of water to the C=C bond	-11.0
C=CCC(O)CN + methane (C) -> C=CCC(C)O + methylamine (CN)	exchange of groups with methane	5.6
C=CCC(O)CN + water (O) -> CC(O)CC(O)CN	addition of water to the C=C bond	-12.6
C=CCC(O)CN + 1,3-butadiene (C=CC=C) -> NCC(O)CC1CC=CCC1	Diels-Alder reaction with 1,3-butadiene	-39.7
C=CCC(O)CN + bromine (BrBr) -> NCC(O)CC(Br)CBr	addition of bromine to the C=C bond	-28.2
CNc1nonc1NN + chlorine (ClCl) -> NNc1nonc1NCCl + hydrogen chloride (Cl)	chlorination of a saturated carbon	-29.2
C=CC(O)COC + chlorine (ClCl) -> C=CC(O)(Cl)COC + hydrogen chloride (Cl)	chlorination of a saturated carbon	-33.5
C=CC(O)COC -> C=CC=COC + water (O)	loss of water	3.1
C=CC(O)COC + hydrogen bromide (Br) -> COCC(O)CCBr	addition of hydrogen bromide to the C=C bond	-18.4
C=CC(O)COC + hydrogen bromide (Br) -> COCC(O)C(C)Br	addition of hydrogen bromide to the C=C bond	-20.3
C=CC(O)COC -> C=CC(=O)COC + hydrogen ([H][H])	loss of hydrogen from the alcohol	16.3
C=CC(O)COC + chlorine (ClCl) -> C=CC(O)COCCl + hydrogen chloride (Cl)	chlorination of a saturated carbon	-31.8
C=CC(O)COC + hydrogen chloride (Cl) -> COCC(O)CCCl	addition of hydrogen chloride to the C=C bond	-16.7
C=CC(O)COC + methane (C) -> propene (C=CC) + COCCO	exchange of groups with methane	5.1